Calculated bond dissociation enthalpies (gas phase, 298.15 K, some bonds left out, from a machine-learned potential, ±0.4 kcal/mol)

**O=CC(Br)C[SiH3]**

bond: radicals formed | bond dissociation enthalpy (kcal/mol)
C-Br: O=C[CH]C[SiH3] + bromine atom, [Br] | 56.7
C-C: O=C[CH]Br + [CH2][SiH3] | 78.7
C-C: formyl radical, [CH]=O + [SiH3]C[CH]Br | 79.0
C-Si: [CH2]C(Br)C=O + [SiH3] | 83.7
C-H: O=C[C](Br)C[SiH3] + hydrogen atom, [H] | 84.4
C-H: O=[C]C(Br)C[SiH3] + hydrogen atom, [H] | 90.6
Si-H: O=CC(Br)C[SiH2] + hydrogen atom, [H] | 92.2
C-H: O=CC(Br)[CH][SiH3] + hydrogen atom, [H] | 96.1

**O=CC(Cl)CCCl**

C-Cl: O=C[CH]CCCl + chlorine atom, [Cl] | 74.3
C-C: O=C[CH]Cl + [CH2]CCl | 79.7
C-C: formyl radical, [CH]=O + Cl[CH]CCCl | 80.0
C-Cl: [CH2]CC(Cl)C=O + chlorine atom, [Cl] | 85.4
C-H: O=C[C](Cl)CCCl + hydrogen atom, [H] | 86.8
C-C: [CH2]C(Cl)C=O + [CH2]Cl | 89.2
C-H: O=[C]C(Cl)CCCl + hydrogen atom, [H] | 91.8
C-H: O=CC(Cl)C[CH]Cl + hydrogen atom, [H] | 98.1
C-H: O=CC(Cl)[CH]CCl + hydrogen atom, [H] | 99.5

**O=CC(Cl)CO**

C-Cl: O=C[CH]CO + chlorine atom, [Cl] | 75.0
C-C: O=C[CH]Cl + [CH2]O | 77.8
C-C: formyl radical, [CH]=O + OC[CH]Cl | 81.1
C-H: O=C[C](Cl)CO + hydrogen atom, [H] | 88.1
C-H: O=[C]C(Cl)CO + hydrogen atom, [H] | 91.1
C-O: [CH2]C(Cl)C=O + hydroxyl radical, [OH] | 95.5
O-H: [O]CC(Cl)C=O + hydrogen atom, [H] | 108.3